Conformers, calculated (gas phase, atoms numbered as in the SMILES, hydrogens last, ±0.1 kcal/mol):

CC(=O)c1cnc(C=O)cn1

| conformer | shape | relative energy (kcal/mol) |
| --- | --- | --- |
| 1 | C1-C2-C4-C5 180°; N6-C7-C8-O9 -180° | 0.00 |
| 2 | C1-C2-C4-C5 180°; N6-C7-C8-O9 0° | 4.02 |
| 3 | C1-C2-C4-C5 0°; N6-C7-C8-O9 180° | 5.22 |

CC(=O)c1cnc(CN)cn1

| conformer | shape | relative energy (kcal/mol) |
| --- | --- | --- |
| 1 | C1-C2-C4-C5 179°; N6-C7-C8-N9 162°; C7-C8-N9-H18 -74° | 0.00 |
| 2 | C1-C2-C4-C5 -179°; N6-C7-C8-N9 53°; C7-C8-N9-H18 -55° | 0.28 |
| 3 | C1-C2-C4-C5 179°; N6-C7-C8-N9 -1°; C7-C8-N9-H18 58° | 0.41 |

CC(=O)c1cnc(CO)cn1

| conformer | shape | relative energy (kcal/mol) |
| --- | --- | --- |
| 1 | C1-C2-C4-C5 180°; N6-C7-C8-O9 -1°; C7-C8-O9-H18 1°; hydrogen bond O9-H···N6 2.01 Å | 0.00 |
| 2 | C1-C2-C4-C5 179°; N6-C7-C8-O9 179°; C7-C8-O9-H18 -179° | 1.13 |
| 3 | C1-C2-C4-C5 1°; N6-C7-C8-O9 0°; C7-C8-O9-H18 0°; hydrogen bond O9-H···N6 2.02 Å | 4.84 |
| 4 | C1-C2-C4-C5 -6°; N6-C7-C8-O9 179°; C7-C8-O9-H18 -177° | 6.34 |

CC(=O)c1cnc(O)cn1

| conformer | shape | relative energy (kcal/mol) |
| --- | --- | --- |
| 1 | C1-C2-C4-C5 179°; N6-C7-O8-H15 0° | 0.00 |
| 2 | C1-C2-C4-C5 -180°; N6-C7-O8-H15 -180° | 4.68 |
| 3 | C1-C2-C4-C5 0°; N6-C7-O8-H15 0° | 4.85 |

CC(=O)c1cnc(S(C)(=O)=O)cn1

| conformer | shape | relative energy (kcal/mol) |
| --- | --- | --- |
| 1 | C1-C2-C4-C5 179°; N6-C7-S8-C9 45° | 0.00 |
| 2 | C1-C2-C4-C5 -7°; N6-C7-S8-C9 -49° | 5.39 |

CC(=O)c1cnc(S)cn1

| conformer | shape | relative energy (kcal/mol) |
| --- | --- | --- |
| 1 | C1-C2-C4-C5 -180°; N6-C7-S8-H15 0° | 0.00 |
| 2 | C1-C2-C4-C5 0°; N6-C7-S8-H15 0° | 4.84 |
| 3 | C1-C2-C4-C5 2°; N6-C7-S8-H15 180° | 5.42 |